# Computed geometry (gas phase, Å, at the energy minimum)

## CC(=O)CN(C=O)COC(F)(F)F, C6H8F3NO3

Rotational constants (GHz): 1.079, 0.514, 0.409

21
C6H8F3NO3
H 1.722 1.627 2.664
H -0.431 1.649 -2.733
F -2.088 -2.805 -0.863
H 1.685 1.263 0.074
H 1.385 -0.087 2.852
O 1.121 2.522 -1.759
C -0.770 -2.586 -0.915
O -1.077 1.203 1.459
C 0.920 0.891 2.732
F -0.187 -3.648 -1.435
N 0.028 0.677 -0.982
H 0.290 1.111 3.587
H -1.665 0.101 -1.985
H 1.259 -0.433 0.292
H -1.578 -0.423 -0.286
C 0.849 0.575 0.197
C 0.099 0.924 1.473
O -0.454 -1.519 -1.655
C -1.010 -0.260 -1.197
C 0.260 1.682 -1.879
F -0.359 -2.464 0.359

## CC(C)C[Si@@](C)(CN[C@@H]1CCCCCCN1)CO[C@@H]1CC[C@@H]1CO, C19H40N2O2Si

Rotational constants (GHz): 0.201, 0.167, 0.100

64
C19H40N2O2Si
H 2.269 -2.444 -2.370
C 0.275 0.310 5.214
H 3.032 -4.887 -2.471
H 1.539 -1.061 2.371
H 0.772 0.506 6.167
N 0.140 0.349 0.467
H 1.558 -1.251 0.280
H -0.287 2.021 -0.445
H -1.385 -2.710 -0.198
H 2.566 -3.756 -0.181
H -0.235 -0.653 5.330
H -0.293 2.359 4.868
H 0.726 0.226 -3.466
H 0.214 2.731 1.609
H 0.990 -2.886 -3.473
C 0.199 2.805 -3.568
H 0.896 -3.476 0.313
H 1.797 0.119 -0.785
C -1.734 3.206 -2.652
H -0.948 4.590 -4.182
N 0.081 1.980 2.275
C 1.357 0.158 4.145
H -1.582 1.742 -4.288
H -1.799 0.068 3.627
Si 0.128 -1.425 -1.717
H -2.739 1.457 4.078
C 1.542 -4.125 -0.278
H 0.683 2.723 -4.539
H -2.080 4.125 -0.763
C -0.782 1.392 4.996
H 1.881 1.108 4.024
C -1.501 -2.095 -1.092
C -1.089 1.988 -3.340
H 0.087 -4.494 -1.794
H 1.751 1.131 1.483
H -2.182 -1.274 -0.862
H 0.914 2.615 -2.769
H -0.714 -0.157 0.678
H 1.680 -5.250 -3.544
C -1.710 3.166 -1.134
C -1.727 1.141 3.815
H -0.110 -0.817 2.873
C 1.981 -5.181 -2.499
H 2.086 -0.562 4.521
C 0.854 -0.313 2.773
C 0.738 0.809 1.740
H -1.979 -2.709 -1.857
C -0.221 -0.188 -3.093
H -2.754 3.428 -2.970
C 1.130 -4.165 -1.745
H -0.157 4.803 -2.605
O -0.418 2.979 -0.587
H -0.729 -0.642 -3.955
H -2.390 2.386 -0.779
H 1.503 -5.122 0.162
H -1.374 1.453 5.912
C -1.352 1.895 2.538
H 1.898 -6.174 -2.054
C -0.621 4.084 -3.276
C 1.024 -0.511 -0.331
C 1.227 -2.784 -2.408
O -1.021 0.843 -2.526
H -1.919 1.485 1.690
H -1.684 2.928 2.650

## CS[C@@H]1CN(N(C)C)CCO1, C7H16N2OS

Rotational constants (GHz): 1.777, 0.546, 0.471

27
C7H16N2OS
H 0.351 0.340 -3.231
H 1.038 3.478 -1.546
H -1.379 1.677 0.640
C -2.071 -0.348 0.594
C 0.077 -1.204 0.862
C 0.897 2.633 -0.875
H 1.888 0.621 -2.382
S 1.245 -1.856 2.054
O -1.127 -0.862 1.524
N 0.161 1.603 -1.595
H -2.235 1.235 -0.855
H 0.948 -3.866 3.255
H 1.885 2.303 -0.528
N -0.296 0.521 -0.782
H 0.925 0.751 0.961
C -1.530 0.882 -0.105
H 0.319 2.975 -0.018
H 0.200 -3.990 1.654
H 1.178 1.902 -3.374
H -2.963 -0.107 1.168
C 0.941 1.081 -2.700
C 0.678 0.016 0.183
H -0.615 -3.080 2.954
H -2.315 -1.115 -0.149
H -0.133 -1.973 0.109
H 1.591 -0.270 -0.338
C 0.343 -3.345 2.518

## CCC[C@@]1(S)CNC[C@@H]2CNC[C@@H]21, C10H20N2S

Rotational constants (GHz): 1.153, 0.502, 0.445

33
C10H20N2S
C -0.316 -0.065 0.240
H -2.989 -3.263 -0.510
H 1.215 -1.148 -0.718
H 3.377 2.293 -0.371
H 3.625 0.872 -1.387
H -0.740 -2.059 -0.368
C 2.881 1.432 -0.817
H 0.532 -1.380 1.666
S -1.113 1.598 0.263
N 1.826 1.860 -1.735
H -0.856 -0.500 2.298
H 1.317 2.257 1.097
H -1.448 -0.845 -1.407
C -3.485 -2.296 -0.417
H 2.689 1.623 1.997
C 0.041 -0.400 1.690
H -2.448 -1.671 1.355
C -1.273 -1.103 -0.357
C 1.010 -0.088 -0.549
H 2.884 -0.273 0.555
H -3.132 -0.351 0.438
C 1.011 0.658 -1.902
H 1.476 0.033 -2.666
H 0.369 1.201 2.900
H -4.435 -2.455 0.090
H -3.698 -1.936 -1.424
H 1.255 2.552 -1.263
H 0.014 0.922 -2.249
H -1.901 1.415 -0.802
C -2.613 -1.304 0.341
C 2.211 0.520 0.228
N 0.919 0.569 2.339
C 1.793 1.333 1.444

## CCC[C@@]1(S)CNC[C@H]2CNC[C@H]21, C10H20N2S

Rotational constants (GHz): 0.954, 0.565, 0.441

33
C10H20N2S
H -0.949 -1.584 0.629
C -1.168 0.693 -1.290
H 1.488 2.459 0.593
H -1.100 -0.037 -4.680
C 0.046 -1.647 0.181
H 2.175 -1.945 2.619
C -0.227 0.917 -0.102
H -1.809 1.575 -1.389
H -1.784 0.351 1.265
H -2.204 -0.672 -3.463
N -0.341 1.293 2.396
H 0.137 1.228 -2.920
H 2.909 -1.747 1.029
C -1.561 0.171 -3.716
H 1.066 0.280 3.548
H 0.413 -2.964 1.711
H 0.125 -0.482 -2.554
N 0.939 -2.497 0.990
C 1.461 -0.212 1.483
H -1.831 -0.138 -1.030
H -0.073 -2.057 -0.822
C 1.978 -1.643 1.590
H 0.214 2.140 2.394
H 2.281 0.509 1.459
H -2.197 1.050 -3.831
C 0.722 -0.264 0.138
H -1.664 2.087 1.000
C -0.514 0.400 -2.635
C 0.504 0.128 2.626
H -0.162 -0.724 2.801
S 0.738 2.428 -0.513
C -1.078 1.181 1.152
H 1.468 -0.275 -0.659

## C=C[C@H](C[C@H](C=C)C(=O)O)C(C)C, C11H18O2

Rotational constants (GHz): 1.044, 0.489, 0.463

31
C11H18O2
H -0.198 2.584 2.507
C -0.047 0.021 -1.879
H 1.168 -1.329 0.120
C 2.675 0.403 1.544
H 0.378 1.289 -3.507
H 0.218 -0.705 1.462
C -2.765 -1.047 -1.415
C -0.576 -0.210 -0.493
C 1.556 0.723 0.595
H 1.963 0.981 -0.381
O 0.243 1.755 2.283
C 0.806 1.947 1.068
C -2.129 -1.664 0.912
H -3.300 -0.165 -1.058
C -1.597 -1.363 -0.486
H -2.434 -0.845 -2.432
H -0.432 2.085 -2.047
H -2.938 -2.391 0.857
H -1.087 -2.257 -0.863
H -1.367 -2.070 1.574
H -3.471 -1.877 -1.441
H -1.103 0.696 -0.170
H 4.264 0.649 0.183
C -0.038 1.192 -2.513
H 2.388 0.153 2.559
C 3.959 0.398 1.190
O 0.691 2.981 0.465
C 0.592 -0.467 0.468
H -2.528 -0.757 1.371
H 0.376 -0.853 -2.369
H 4.734 0.145 1.899